Conformers of Cc1ccc(-c2cccc(CO)c2)cc1, calculated (gas phase, atoms numbered as in the SMILES, hydrogens last, ±0.1 kcal/mol)

| conformer | shape | relative energy (kcal/mol) |
| --- | --- | --- |
| 1 | C4-C5-C6-C7 38°; C9-C10-C11-O12 127°; C10-C11-O12-H26 -55° | 0.00 |
| 2 | C4-C5-C6-C7 -38°; C9-C10-C11-O12 12°; C10-C11-O12-H26 -177° | 1.04 |
| 3 | C4-C5-C6-C7 142°; C9-C10-C11-O12 21°; C10-C11-O12-H26 -174° | 1.06 |